Calculated enthalpies of isomers (gas phase, 298.15 K, ±1.1 kJ/mol)

C8H5FN4O3

isomer: ΔH relative to the lowest isomer listed (kJ/mol)
O/N=C/c1ccc(Oc2nnno2)c(F)c1: 0.0
O/N=C\c1ccc(Oc2nnno2)c(F)c1: 9.1

C5H11BO3

COC[C@H]1C[C@H]1B(O)O: 0.0
COC[C@H]1C[C@@H]1B(O)O: 4.4

C15H26F2N2O2

CCN1CC[C@H](/C=C/[C@H]2O[C@H](F)[C@@]2(F)CN)[C@@H](CCO)C1: 13.1
CCN1CC[C@H](/C=C/[C@H]2O[C@@H](F)[C@@]2(F)CN)[C@@H](CCO)C1: 0.0
CCN1CC[C@H](/C=C/[C@@H]2O[C@@H](F)[C@@]2(F)CN)[C@@H](CCO)C1: 14.5